Deprotonation enthalpies, computed (gas phase, 298.15 K, machine-learned potential, ±0.5 kcal/mol)

COOC(=O)CC(F)F

ion formed: atom | deprotonation enthalpy (kcal/mol)
COOC(=O)[CH-]C(F)F: C | 347.9

COOC(=O)CC1CCC1

COOC(=O)[CH-]C1CCC1: C | 362.8

COOC(=O)CC=O

COOC(=O)[CH-]C=O: C | 333.9

COOC(=O)CCCO

COOC(=O)[CH-]CCO: C | 355.2
COOC(=O)CCC[O-]: O | 364.5